**Computed reaction energies (gas phase, 298.15 K, ±0.7 kcal/mol)**

| reaction | type | reaction enthalpy (kcal/mol) |
| --- | --- | --- |
| O=Cc1ccnc(O)n1 + nitric acid, O[N+](=O)[O-] = O=Cc1cc([N+](=O)[O-])nc(O)n1 + water, O | nitration of the aromatic ring with nitric acid | -24.7 |
| O=Cc1ccnc(O)n1 + methanol, CO = COC(O)c1ccnc(O)n1 | addition of methanol to the carbonyl group | -12.6 |
| O=Cc1ccnc(S)n1 + hydrogen, [H][H] = OCc1ccnc(S)n1 | hydrogenation of the C=O bond | -19.5 |
| O=Cc1ccnc(S)n1 + chlorine, ClCl = O=Cc1nc(S)ncc1Cl + hydrogen chloride, Cl | chlorination of the aromatic ring | -23.3 |
| O=Cc1nccc(Br)n1 + hydrogen, [H][H] = OCc1nccc(Br)n1 | hydrogenation of the C=O bond | -23.1 |
| O=Cc1nccc(Br)n1 + methane, C = formaldehyde, C=O + Cc1nccc(Br)n1 | exchange of groups with methane | 4.2 |
| O=Cc1nccc(O)n1 + nitric acid, O[N+](=O)[O-] = O=Cc1nc(O)cc([N+](=O)[O-])n1 + water, O | nitration of the aromatic ring with nitric acid | -25.0 |
| O=Cc1nccc(O)n1 + chlorine, ClCl = O=Cc1nc(O)cc(Cl)n1 + hydrogen chloride, Cl | chlorination of the aromatic ring | -29.7 |
| O=Cc1nccc([N+](=O)[O-])n1 + hydrogen peroxide, OO = O=C(O)c1nccc([N+](=O)[O-])n1 + water, O | oxidation of the C(=O)-H group with hydrogen peroxide | -86.0 |
| O=Cc1nccc([N+](=O)[O-])n1 + water, O = O=[N+]([O-])c1ccnc(C(O)O)n1 | hydration of the carbonyl group | -10.5 |
| O=[N+]([O-])c1ccnc(-c2ccccc2)n1 + chlorine, ClCl = O=[N+]([O-])c1nc(-c2ccccc2)ncc1Cl + hydrogen chloride, Cl | chlorination of the aromatic ring | -22.6 |
| O=[N+]([O-])c1ccnc(-c2ccccc2)n1 + 3 hydrogen, [H][H] = Nc1ccnc(-c2ccccc2)n1 + 2 water, O | reduction of the nitro group with hydrogen | -121.7 |